Computed positions (nm), relaxed molecules. Atoms in no particular order

28
C9H17OP
H -0.2219 0.0922 -0.2479
C 0.0967 -0.2517 0.1214
C 0.0042 -0.0792 -0.0395
H -0.0233 0.3718 -0.0627
C 0.1084 -0.0022 0.1607
O 0.0160 -0.3686 0.1037
H -0.0967 -0.0106 -0.3207
H 0.1943 -0.2590 0.0740
C -0.1233 0.0917 -0.2948
H 0.0974 -0.0921 -0.0956
C -0.0780 0.3215 -0.1423
H -0.0690 -0.1259 0.1570
C 0.0499 0.1223 0.0911
P 0.0051 0.1630 -0.1842
H -0.1277 0.1496 -0.3870
H -0.0728 -0.1389 -0.0883
H -0.0145 0.1788 0.1583
H -0.0781 0.3869 -0.2295
H 0.2131 -0.0149 0.1321
H -0.0046 -0.3110 0.3073
H -0.1386 0.0787 -0.0085
C 0.0690 -0.3411 0.2337
H 0.1296 0.1897 0.0592
C -0.0315 0.0696 -0.0300
H 0.1449 -0.4104 0.2676
H -0.1811 0.3055 -0.1099
C 0.0276 -0.1200 0.1059
H 0.1049 0.0045 0.2693

SMILES: CP(C)[C@@H]1CC[C@H]([C@H]2CO2)C1

19
C6H11NO
C -0.0278 -0.1303 -0.0311
H -0.0142 -0.3394 0.0018
C 0.0024 0.1080 0.0282
H -0.2945 0.2222 0.0874
H -0.1481 0.2690 0.1770
H -0.1657 0.3140 0.0057
N 0.1630 -0.2860 -0.0910
C 0.0508 -0.0242 -0.0111
C -0.1873 0.2372 0.0802
H 0.1980 -0.2229 -0.1619
O -0.1326 0.1127 0.0420
H -0.1347 -0.1193 -0.0176
C 0.0201 -0.2667 -0.0722
H 0.1914 0.1958 0.0336
H 0.0525 0.3099 0.0762
H -0.0302 -0.2944 -0.1652
H 0.2130 -0.2649 -0.0058
H 0.1580 -0.0319 -0.0238
C 0.0857 0.2115 0.0475

SMILES: C=C(/C=C/CN)OC

17
C5H8N2O2
C -0.0505 -0.0107 0.0355
N -0.1773 0.0785 -0.2261
O 0.1699 0.0066 0.0463
H -0.0999 -0.1131 -0.2410
N 0.1374 0.0050 -0.0894
H -0.2302 0.0673 -0.3116
C -0.0624 -0.0118 -0.2264
H 0.0114 0.0077 -0.3047
O 0.1371 -0.1235 0.3112
H -0.0243 -0.0025 0.3130
H -0.1460 0.1747 -0.2234
C 0.0072 -0.0055 -0.0945
H 0.2227 -0.1296 0.2682
C 0.0563 -0.0031 0.1182
H -0.1544 -0.0184 0.0610
H 0.1294 0.0835 0.2973
C 0.0737 -0.0052 0.2660

SMILES: NCc1cc(CO)on1

27
C11H15N
H 0.0676 0.0680 -0.1558
H 0.1883 0.0015 0.0623
H 0.0753 -0.1795 -0.0826
C -0.0986 -0.0537 -0.0973
H -0.0814 0.1400 0.0991
C -0.1100 0.1865 -0.1692
H -0.0735 -0.1074 0.1724
C 0.1048 -0.2252 0.1854
C 0.0926 0.0143 0.1139
H -0.1215 -0.0850 -0.1994
C 0.0191 -0.1194 0.1153
H 0.0660 0.2161 0.0414
H 0.1321 -0.1920 0.2856
H -0.1944 -0.0409 -0.0458
H -0.0723 -0.2556 -0.0250
H 0.0718 0.5101 -0.2057
C 0.0358 -0.3537 0.1969
C -0.0172 -0.1615 -0.0267
H -0.1393 0.1504 -0.2679
C 0.0198 0.4181 -0.1952
H 0.1157 0.0455 0.2161
N -0.0214 -0.4539 0.2047
C -0.0253 0.0802 -0.0989
C 0.0111 0.1219 0.0432
C -0.0404 0.3142 -0.1840
H 0.1974 -0.2409 0.1298
H -0.2021 0.2022 -0.1126

SMILES: C#CC[C@H]1CC[C@H](CC#N)CC1

25
C8H11BO4S
C 0.0909 -0.1030 -0.1446
S -0.1813 -0.1687 -0.1590
C 0.1277 0.0100 0.2276
O 0.1177 -0.2315 -0.1999
H -0.2882 0.1624 -0.2505
H -0.0260 0.1498 -0.2204
B 0.0348 0.1205 0.2942
O 0.0077 0.2380 0.2326
C -0.0494 -0.0586 -0.1734
C -0.2344 0.0730 -0.2229
H 0.0917 -0.2297 -0.2923
C 0.1181 -0.1171 0.0041
H 0.0420 -0.1800 0.0509
O -0.0151 0.0950 0.4181
C -0.2948 -0.0471 -0.1993
H 0.1587 -0.0280 -0.1858
O 0.1334 0.1201 0.0174
H 0.2299 0.0351 0.2583
C -0.0931 0.0662 -0.2080
H -0.0670 0.1689 0.4507
C 0.1263 0.0142 0.0775
H -0.3996 -0.0710 -0.2050
H 0.1069 -0.0897 0.2658
H 0.2136 -0.1686 0.0185
H 0.0495 0.2400 0.1454

SMILES: O=C(CB(O)O)C[C@@H](O)c1cccs1

32
C12H18O2
H -0.0689 0.1628 0.2205
H 0.2132 0.0550 -0.0157
C -0.0670 0.1048 0.0142
C -0.1020 -0.1131 0.2376
C 0.0373 -0.2963 0.3091
H -0.2007 -0.0719 0.2207
H -0.1774 -0.3013 0.3070
C 0.0105 -0.0348 0.2105
H -0.0763 0.2080 -0.0197
H -0.0771 0.0867 -0.4754
C -0.0598 0.0202 -0.2223
H -0.1624 -0.0166 -0.2094
H 0.2486 -0.2599 0.3013
C 0.1501 -0.2193 0.2834
H -0.0080 -0.0476 -0.2912
O -0.0633 0.1504 -0.2787
H 0.0191 -0.0792 -0.0545
H 0.1008 0.2343 -0.1980
H -0.2321 0.1171 -0.3936
C 0.0122 0.0246 -0.0888
H 0.0476 -0.3971 0.3468
O 0.1638 0.2146 -0.1278
C -0.0051 0.1040 0.1542
C 0.1363 -0.0896 0.2344
H 0.2247 -0.0300 0.2153
C 0.1554 0.0749 -0.1059
H -0.1681 0.0636 0.0194
H -0.1281 0.2534 -0.4404
H 0.0918 0.1539 0.1517
H 0.2031 0.0198 -0.1878
C -0.1287 0.1512 -0.4037
C -0.0891 -0.2425 0.2864

SMILES: COC[C@@H](CO)CCc1ccccc1